Reaction thermochemistry (computed, gas phase, 298.15 K, machine-learned potential, ±0.6 kcal/mol)

reaction: heat of reaction (kcal/mol)
CN(C)C(C)(C)CO + methane, C → ethane, CC + CC(CO)N(C)C: 3.4
CN(C)C(C)(C)CO → CN(C)C(C)(C)C=O + hydrogen, [H][H]: 18.5
CN(c1cnsn1)C(N)C(F)F + chlorine, ClCl → CN(c1nsnc1Cl)C(N)C(F)F + hydrogen chloride, Cl: -25.7
CN(c1cnsn1)C(N)C(F)F + methane, C → CC(F)F + CN(CN)c1cnsn1: 1.0
C=Cc1ccc(SC)[nH]1 + chlorine, ClCl → C=Cc1ccc(SCCl)[nH]1 + hydrogen chloride, Cl: -28.1
C=Cc1ccc(SC)[nH]1 + hydrogen chloride, Cl → CSc1ccc(CCCl)[nH]1: -11.9